Computed conformers (isolated molecules, atoms numbered as in the SMILES, hydrogens last, ±0.004 eV)

**FC(F)(F)c1ccc([C@@H]2C=CCC[C@@H]2CCl)cc1**

conformer: shape | ΔE (eV)
1: F1-C2-C5-C6 161°; C7-C8-C9-C10 39°; C13-C14-C15-Cl16 171° | 0.000
2: F1-C2-C5-C6 158°; C7-C8-C9-C10 41°; C13-C14-C15-Cl16 67° | 0.040
3: F1-C2-C5-C6 153°; C7-C8-C9-C10 -152°; C13-C14-C15-Cl16 57° | 0.056
4: F1-C2-C5-C6 35°; C7-C8-C9-C10 42°; C13-C14-C15-Cl16 -47° | 0.128
5: F1-C2-C5-C6 -30°; C7-C8-C9-C10 -151°; C13-C14-C15-Cl16 150° | 0.147

**O=C(NCOC(=O)C(F)(F)c1ccncn1)Nc1nn[nH]n1**

1: O1-C2-N3-C4 20°; C2-N3-C4-O5 73°; N3-C4-O5-C6 66°; C4-O5-C6-O7 11°; O5-C6-C8-F9 -59°; hydrogen bond N3-H···N19 1.98 Å | 0.000
2: O1-C2-N3-C4 22°; C2-N3-C4-O5 83°; N3-C4-O5-C6 69°; C4-O5-C6-O7 10°; O5-C6-C8-F9 -136°; hydrogen bond N3-H···N19 1.99 Å | 0.014
3: O1-C2-N3-C4 8°; C2-N3-C4-O5 80°; N3-C4-O5-C6 -174°; C4-O5-C6-O7 -7°; O5-C6-C8-F9 180°; hydrogen bond N3-H···N19 1.97 Å | 0.126
4: O1-C2-N3-C4 7°; C2-N3-C4-O5 81°; N3-C4-O5-C6 176°; C4-O5-C6-O7 -7°; O5-C6-C8-F9 60°; hydrogen bond N3-H···N22 2.00 Å | 0.163

**CSN1CC[C@@H](NC(C)=O)C1**

1: C1-S2-N3-C4 65°; C5-C6-N7-C8 -161°; C6-N7-C8-C9 -173° | 0.000
2: C1-S2-N3-C4 -65°; C5-C6-N7-C8 55°; C6-N7-C8-C9 -179° | 0.015
3: C1-S2-N3-C4 -115°; C5-C6-N7-C8 -82°; C6-N7-C8-C9 175° | 0.030
4: C1-S2-N3-C4 -119°; C5-C6-N7-C8 -84°; C6-N7-C8-C9 177° | 0.032
5: C1-S2-N3-C4 -122°; C5-C6-N7-C8 -164°; C6-N7-C8-C9 -173° | 0.049